Calculated electron affinities of radicals (gas phase, 298.15 K, ±0.02 eV)

radical: anion; electron affinity (eV)
CC[CH]C(=O)c1cccc(C(C)(C)C)c1: CC[CH-]C(=O)c1cccc(C(C)(C)C)c1; 1.966
FC(F)(F)c1cccnc1[S]: FC(F)(F)c1cccnc1[S-]; 3.007
[NH]C(=O)c1cc(C=O)ccn1: [NH-]C(=O)c1cc(C=O)ccn1; 3.261
COC(=O)[CH]C(=O)OOC(C)=O: COC(=O)[CH-]C(=O)OOC(C)=O; 3.261